## Computed bonds broken and formed (isolated molecules, 298.15 K, bond dissociation enthalpies in kcal/mol, machine-learned potential, ±0.6 kcal/mol)

N#CC(O)C=CC(=O)C1CO1 + ClCl (chlorine) -> N#CC(O)C=CCl + O=C(Cl)C1CO1; broken C-C in N#CC(O)C=CC(=O)C1CO1 98.5, Cl-Cl in ClCl (chlorine) 57.8; formed C-Cl in N#CC(O)C=CCl 94.8, C-Cl in O=C(Cl)C1CO1 83.5; ΔH 156.3 - 178.3 = -22.0 kcal/mol

COC(=O)c1cc(C=O)[nH]n1 + OO (hydrogen peroxide) -> O (water) + COC(=O)c1cc(C(=O)O)[nH]n1; broken H-C in COC(=O)c1cc(C=O)[nH]n1 92.6, O-O in OO (hydrogen peroxide) 50.1; formed H-O in O (water) 118.6, C-O in COC(=O)c1cc(C(=O)O)[nH]n1 110.9; ΔH 142.7 - 229.5 = -86.8 kcal/mol